Calculated conformers (isolated molecules, atoms numbered as in the SMILES, hydrogens last, from a machine-learned potential, ±0.004 eV)

**NC(=O)N(O)c1cccs1**

{"conformer": "1", "shape": "H11-N1-C2-O3 13°; N1-C2-N4-O5 170°; C2-N4-O5-H13 9°; C2-N4-C6-C7 -88°; hydrogen bond O5-H···O3 1.87 Å", "delta_e_ev": 0.000}
{"conformer": "2", "shape": "H11-N1-C2-O3 -12°; N1-C2-N4-O5 166°; C2-N4-O5-H13 11°; C2-N4-C6-C7 -94°; hydrogen bond O5-H···O3 1.88 Å", "delta_e_ev": 0.008}
{"conformer": "3", "shape": "H11-N1-C2-O3 14°; N1-C2-N4-O5 14°; C2-N4-O5-H13 -112°; C2-N4-C6-C7 -159°", "delta_e_ev": 0.018}

**O=Cc1nc(S)cc(Cc2ccccc2)n1**

{"conformer": "1", "shape": "O1-C2-C3-N4 1°; N4-C5-S6-H18 0°; C7-C8-C9-C10 -2°; C8-C9-C10-C11 93°", "delta_e_ev": 0.000}
{"conformer": "2", "shape": "O1-C2-C3-N4 0°; N4-C5-S6-H18 0°; C7-C8-C9-C10 90°; C8-C9-C10-C11 72°", "delta_e_ev": 0.024}
{"conformer": "3", "shape": "O1-C2-C3-N4 -179°; N4-C5-S6-H18 0°; C7-C8-C9-C10 91°; C8-C9-C10-C11 -113°", "delta_e_ev": 0.026}
{"conformer": "4", "shape": "O1-C2-C3-N4 1°; N4-C5-S6-H18 -1°; C7-C8-C9-C10 67°; C8-C9-C10-C11 68°", "delta_e_ev": 0.033}
{"conformer": "5", "shape": "O1-C2-C3-N4 -178°; N4-C5-S6-H18 0°; C7-C8-C9-C10 53°; C8-C9-C10-C11 67°", "delta_e_ev": 0.042}

**O=C(N[C@@]1(CCO)CCCC[C@@H]([N+](=O)[O-])C1)[C@H]1CC[C@H]2CC[C@H]2O1**

{"conformer": "1", "shape": "O1-C2-N3-C4 3°; C2-N3-C4-C5 -54°; N3-C4-C5-C6 -42°; C4-C5-C6-O7 -173°; C5-C6-O7-H30 -65°; hydrogen bond N3-H···O24 2.07 Å", "delta_e_ev": 0.000}
{"conformer": "2", "shape": "O1-C2-N3-C4 -1°; C2-N3-C4-C5 179°; N3-C4-C5-C6 -71°; C4-C5-C6-O7 170°; C5-C6-O7-H30 170°; hydrogen bond N3-H···O24 2.05 Å", "delta_e_ev": 0.030}
{"conformer": "3", "shape": "O1-C2-N3-C4 -4°; C2-N3-C4-C5 174°; N3-C4-C5-C6 57°; C4-C5-C6-O7 -76°; C5-C6-O7-H30 171°; hydrogen bond N3-H···O7 2.00 Å", "delta_e_ev": 0.033}
{"conformer": "4", "shape": "O1-C2-N3-C4 -5°; C2-N3-C4-C5 77°; N3-C4-C5-C6 -61°; C4-C5-C6-O7 -169°; C5-C6-O7-H30 -176°; hydrogen bond N3-H···O24 2.03 Å", "delta_e_ev": 0.071}

**O=C(N[C@@]1(CCO)CCCC[C@H]([N+](=O)[O-])C1)[C@@H]1CC[C@@H]2CC[C@H]2O1**

{"conformer": "1", "shape": "O1-C2-N3-C4 -2°; C2-N3-C4-C5 83°; N3-C4-C5-C6 -71°; C4-C5-C6-O7 70°; C5-C6-O7-H30 -82°; hydrogen bond N3-H···O24 2.01 Å; hydrogen bond O7-H···O1 1.86 Å", "delta_e_ev": 0.000}
{"conformer": "2", "shape": "O1-C2-N3-C4 15°; C2-N3-C4-C5 61°; N3-C4-C5-C6 72°; C4-C5-C6-O7 -56°; C5-C6-O7-H30 -176°; hydrogen bond N3-H···O24 2.05 Å", "delta_e_ev": 0.062}
{"conformer": "3", "shape": "O1-C2-N3-C4 7°; C2-N3-C4-C5 -148°; N3-C4-C5-C6 -155°; C4-C5-C6-O7 -59°; C5-C6-O7-H30 -175°; C2 on C17 axial; C21 on C20 equatorial; C22 on C23 equatorial; hydrogen bond N3-H···O24 2.06 Å", "delta_e_ev": 0.102}
{"conformer": "4", "shape": "O1-C2-N3-C4 10°; C2-N3-C4-C5 168°; N3-C4-C5-C6 -56°; C4-C5-C6-O7 81°; C5-C6-O7-H30 -167°; C2 on C17 axial; C21 on C20 equatorial; C22 on C23 equatorial; hydrogen bond N3-H···O7 2.01 Å; hydrogen bond N3-H···O24 2.15 Å", "delta_e_ev": 0.127}
{"conformer": "5", "shape": "O1-C2-N3-C4 1°; C2-N3-C4-C5 -83°; N3-C4-C5-C6 54°; C4-C5-C6-O7 177°; C5-C6-O7-H30 179°; hydrogen bond N3-H···O24 2.01 Å", "delta_e_ev": 0.142}

**CP(C)c1nnc(NO)cc1C(F)(F)F**

{"conformer": "1", "shape": "C1-P2-C4-N5 -83°; N6-C7-N8-O9 -149°; C7-N8-O9-H23 -126°; C10-C11-C12-F13 -113°", "delta_e_ev": 0.000}
{"conformer": "2", "shape": "C1-P2-C4-N5 -51°; N6-C7-N8-O9 -149°; C7-N8-O9-H23 -127°; C10-C11-C12-F13 -119°", "delta_e_ev": 0.002}
{"conformer": "3", "shape": "C1-P2-C4-N5 -67°; N6-C7-N8-O9 13°; C7-N8-O9-H23 -7°; C10-C11-C12-F13 -116°; hydrogen bond O9-H···N6 1.91 Å", "delta_e_ev": 0.075}
{"conformer": "4", "shape": "C1-P2-C4-N5 -59°; N6-C7-N8-O9 -13°; C7-N8-O9-H23 7°; C10-C11-C12-F13 121°; hydrogen bond O9-H···N6 1.91 Å", "delta_e_ev": 0.075}
{"conformer": "5", "shape": "C1-P2-C4-N5 54°; N6-C7-N8-O9 151°; C7-N8-O9-H23 -64°; C10-C11-C12-F13 -1°", "delta_e_ev": 0.132}

**C=CO[C@@H](/C=C/C(=O)O)C1CC1**

{"conformer": "1", "shape": "C1-C2-O3-C4 -6°; C2-O3-C4-C5 80°; O3-C4-C5-C6 8°; C5-C6-C7-O8 1°; C6-C7-O9-H19 -180°", "delta_e_ev": 0.000}
{"conformer": "2", "shape": "C1-C2-O3-C4 -6°; C2-O3-C4-C5 81°; O3-C4-C5-C6 7°; C5-C6-C7-O8 -178°; C6-C7-O9-H19 -180°", "delta_e_ev": 0.018}
{"conformer": "3", "shape": "C1-C2-O3-C4 -7°; C2-O3-C4-C5 82°; O3-C4-C5-C6 7°; C5-C6-C7-O8 2°; C6-C7-O9-H19 180°", "delta_e_ev": 0.022}
{"conformer": "4", "shape": "C1-C2-O3-C4 -7°; C2-O3-C4-C5 79°; O3-C4-C5-C6 13°; C5-C6-C7-O8 -1°; C6-C7-O9-H19 -180°", "delta_e_ev": 0.036}
{"conformer": "5", "shape": "C1-C2-O3-C4 0°; C2-O3-C4-C5 156°; O3-C4-C5-C6 2°; C5-C6-C7-O8 0°; C6-C7-O9-H19 -180°", "delta_e_ev": 0.062}